**Enthalpies of isomers of C7H10O2S, computed (gas phase, 298.15 K, from a machine-learned potential, ±0.8 kJ/mol)**

isomer: enthalpy above the lowest of these (kJ/mol)
O=C[C@H]1C[C@H](S)CCC1=O: 0
O=C[C@H]1C[C@@H](S)CCC1=O: 1